## Computed conformers (isolated molecules, atoms numbered as in the SMILES, hydrogens last, ±0.4 kJ/mol)

### C#Cc1ccc(CO)nn1

conformer  shape                                                              relative energy (kJ/mol)
1          C5-C6-C7-O8 179°; C6-C7-O8-H16 1°; hydrogen bond O8-H···N9 1.99 Å  0.0
2          C5-C6-C7-O8 0°; C6-C7-O8-H16 -179°                                 5.4
3          C5-C6-C7-O8 77°; C6-C7-O8-H16 65°                                  7.2

### CC[C@@H](N)C(=O)NCNC(C)=O

conformer  shape                                                                                      relative energy (kJ/mol)
1          C1-C2-C3-N4 68°; C2-C3-N4-H19 -162°; C2-C3-C5-O6 77°; C3-C5-N7-C8 -177°; C5-N7-C8-N9 65°   0.0
2          C1-C2-C3-N4 64°; C2-C3-N4-H19 -79°; C2-C3-C5-O6 46°; C3-C5-N7-C8 -174°; C5-N7-C8-N9 66°    0.2
3          C1-C2-C3-N4 160°; C2-C3-N4-H19 -68°; C2-C3-C5-O6 25°; C3-C5-N7-C8 177°; C5-N7-C8-N9 -66°   6.0
4          C1-C2-C3-N4 63°; C2-C3-N4-H19 -179°; C2-C3-C5-O6 69°; C3-C5-N7-C8 -173°; C5-N7-C8-N9 69°   9.6
5          C1-C2-C3-N4 176°; C2-C3-N4-H19 -164°; C2-C3-C5-O6 82°; C3-C5-N7-C8 171°; C5-N7-C8-N9 -68°  17.1

### COC(=O)c1ccc([Si](C)(C)C)cc1C

conformer  shape                                                relative energy (kJ/mol)
1          C1-O2-C3-O4 1°; O2-C3-C5-C6 10°; C7-C8-Si9-C10 5°    0.0
2          C1-O2-C3-O4 0°; O2-C3-C5-C6 -10°; C7-C8-Si9-C10 37°  0.5
3          C1-O2-C3-O4 0°; O2-C3-C5-C6 166°; C7-C8-Si9-C10 -5°  4.1